# Computed proton affinities (gas phase, 298.15 K, ±0.5 kcal/mol)

## C#CC1CN1c1ccc(N)cc1

ion formed: atom; proton affinity (kcal/mol)
C#CC1C[NH+]1c1ccc(N)cc1: N; 226.2
C#CC1CN1c1ccc([NH3+])cc1: N; 215.3

## C#CCC1CN1C(=O)OC

C#CCC1CN1C(=[OH+])OC: O; 208.7
C#CCC1CN1C(=O)[OH+]C: O; 189.5

## C#CCC1CN1CCO

C#CCC1C[NH+]1CCO: N; 229.7

## C#CCN1CC1C#C

C#CC[NH+]1CC1C#C: N; 219.5